Distorted molecules: calculated positions (Å), displacements from the relaxed shape (Å), forces (eV/Å, ±0.009) and work on the way back, half of force times distance (eV); atoms in the order of the SMILES, hydrogens last

O=C(O)CCC(=S)OCCO

atom x y z dx dy dz Fx Fy Fz work
O1 0.888 2.060 -0.572 0.066 0.089 0.207 -3.806 -5.108 -5.979 0.972
C2 0.378 1.089 -1.515 0.031 0.043 -0.120 -0.386 1.617 7.061 0.395
O3 -1.021 0.592 -1.607 -0.051 -0.241 -0.104 1.986 7.252 3.550 1.109
C4 1.166 -0.069 -1.936 0.015 -0.021 0.107 -1.143 4.218 -10.773 0.629
C5 1.687 -0.987 -1.127 0.015 0.027 -0.171 2.742 2.006 11.917 0.971
C6 0.720 -1.424 -0.085 0.188 0.077 0.020 -4.507 0.399 0.630 0.402
S7 -0.252 -2.734 -0.423 0.019 0.166 -0.109 0.706 -0.013 0.472 0.020
O8 0.337 -0.478 0.815 0.102 0.080 0.024 -0.554 -0.978 -0.377 0.072
C9 -1.179 -0.560 1.520 -0.166 0.061 0.027 4.371 -2.945 -0.285 0.456
C10 -1.262 0.869 2.087 -0.068 0.137 -0.051 1.123 -9.502 10.622 0.960
O11 -1.388 1.808 1.346 -0.099 0.030 0.162 1.360 8.488 -8.689 0.644
H12 -1.419 1.473 -0.913 -0.006 0.049 -0.043 0.827 -3.808 -2.737 0.037
H13 0.465 -0.625 -2.721 -0.067 -0.033 0.032 1.209 1.037 1.495 0.034
H14 2.001 0.336 -2.666 0.002 -0.060 -0.110 -1.292 -0.529 1.303 0.057
H15 2.004 -1.848 -1.369 -0.159 0.010 0.062 2.755 -5.604 -3.391 0.352
H16 2.488 -0.564 -0.317 0.107 -0.082 0.004 -0.936 -0.378 -2.270 0.039
H17 -1.795 -0.955 0.665 0.008 -0.120 -0.110 0.258 0.943 0.918 0.106
H18 -0.936 -1.528 2.255 0.042 -0.107 0.022 -1.136 2.977 -1.468 0.199
H19 -2.182 0.610 2.792 -0.054 -0.117 0.093 1.246 1.351 -0.899 0.154
H20 -0.297 1.140 2.863 0.081 0.216 0.027 -2.310 -1.741 -1.419 0.301
H21 -0.435 1.941 0.940 -0.035 -0.059 0.063 -2.515 0.320 0.321 -0.045

Sum of the work: 7.865 eV. Energy above the relaxed shape: 8.295 eV

COc1ccc(C(=O)CCC(=O)[S@@](C)=O)cc1

atom x y z dx dy dz Fx Fy Fz work
C1 -4.001 -3.907 1.145 -0.066 0.029 0.019 1.940 0.253 -0.046 0.061
O2 -3.443 -3.488 -0.142 -0.059 0.040 -0.026 -0.274 -0.655 1.227 0.021
C3 -2.386 -2.640 -0.093 0.005 -0.029 -0.013 0.124 0.857 0.780 0.017
C4 -1.879 -2.049 1.087 0.005 -0.004 -0.003 -0.433 -1.529 -0.956 -0.003
C5 -0.815 -1.238 1.041 0.044 -0.125 0.035 1.208 3.768 -2.429 0.251
C6 -0.377 -0.725 -0.283 -0.047 0.005 -0.058 1.796 -0.219 1.409 0.084
C7 0.767 0.338 -0.246 0.008 0.063 0.004 -3.880 -4.515 -7.366 0.172
O8 1.184 0.715 0.732 -0.018 -0.038 -0.048 3.065 3.187 6.942 0.255
C9 1.336 0.720 -1.647 0.017 0.010 -0.056 -0.395 -0.371 2.533 0.076
C10 2.388 1.726 -1.425 -0.037 -0.003 -0.016 2.260 0.298 2.289 0.061
C11 1.831 2.995 -0.777 -0.060 0.003 0.020 5.011 -1.508 -0.118 0.154
O12 0.767 3.408 -0.854 -0.002 -0.002 0.034 -4.900 1.597 -0.300 0.002
S13 3.138 4.058 0.130 -0.013 0.041 0.030 0.034 -1.243 0.330 0.021
C14 2.321 3.748 1.763 -0.033 -0.001 0.071 -1.259 1.443 -2.557 0.071
O15 4.399 3.252 0.090 -0.035 -0.022 -0.007 -0.242 0.486 0.092 0.001
C16 -0.764 -1.325 -1.490 0.087 -0.020 -0.100 -4.221 -2.292 8.795 0.600
C17 -1.848 -2.244 -1.285 0.022 -0.008 0.037 -0.046 -0.963 -3.983 0.070
H18 -3.230 -4.362 1.848 -0.057 0.027 0.086 -0.732 0.589 -1.072 0.017
H19 -4.739 -4.637 0.933 -0.046 0.035 0.048 -0.575 -0.579 -0.378 0.006
H20 -4.452 -3.059 1.628 -0.060 0.035 -0.019 -0.192 0.366 0.248 -0.010
H21 -2.250 -2.296 2.019 0.024 0.024 -0.038 -0.890 -0.563 1.655 0.049
H22 -0.497 -0.634 1.919 -0.043 0.030 0.017 0.016 -0.887 -0.685 0.019
H23 0.508 1.089 -2.173 0.004 -0.036 0.014 -1.057 0.685 -1.073 0.022
H24 1.668 -0.181 -2.104 -0.023 -0.014 0.019 0.471 -0.664 -0.484 0.005
H25 3.282 1.392 -0.736 0.044 0.031 0.049 -1.841 0.370 -1.169 0.063
H26 2.883 1.974 -2.325 0.014 -0.030 0.044 0.489 0.648 -1.073 0.030
H27 2.326 2.729 1.931 -0.033 0.045 0.023 -0.129 -2.138 0.260 0.043
H28 2.891 4.244 2.466 -0.041 -0.063 0.043 1.040 1.172 1.443 0.027
H29 1.301 4.166 1.653 -0.036 0.033 0.023 0.574 -0.274 0.276 0.012
H30 -0.457 -1.042 -2.343 0.008 -0.016 0.016 2.084 1.788 -6.068 0.055
H31 -2.342 -2.746 -2.203 -0.060 -0.059 0.009 0.955 0.895 1.479 0.048

Sum of the work: 2.301 eV. Energy above the relaxed shape: 2.248 eV

NC[C@@H]1C=C1Cc1ccccc1

atom x y z dx dy dz Fx Fy Fz work
N1 -2.054 -1.092 0.172 -0.002 -0.006 0.018 -0.468 0.262 -0.876 0.008
C2 -2.153 -0.222 -1.026 -0.005 -0.021 -0.019 -0.077 0.624 1.456 0.020
C3 -2.023 1.222 -0.563 -0.020 -0.018 0.017 1.619 0.455 -1.299 0.031
C4 -1.393 2.249 -1.540 -0.011 -0.014 -0.041 1.344 -1.451 3.459 0.068
C5 -0.630 1.885 -0.488 0.016 -0.001 0.013 -2.709 0.460 -2.728 0.040
C6 0.619 1.903 0.268 0.002 0.002 -0.004 0.386 -0.609 0.232 0.001
C7 1.103 0.460 0.487 -0.033 -0.037 0.016 0.375 2.176 -0.701 0.052
C8 1.608 -0.226 -0.612 0.011 0.012 0.010 -0.791 1.092 0.391 -0.004
C9 2.031 -1.483 -0.416 0.003 0.066 0.046 1.504 -4.146 -3.901 0.224
C10 1.968 -2.151 0.766 -0.030 -0.007 -0.030 -0.294 0.631 2.045 0.028
C11 1.511 -1.428 1.864 -0.029 -0.007 -0.026 0.555 -0.640 1.698 0.028
C12 1.138 -0.094 1.741 0.027 0.012 0.015 -0.679 -0.612 0.169 0.012
H13 -1.116 -1.042 0.543 -0.008 0.021 0.021 0.109 -0.194 -0.033 0.003
H14 -2.254 -2.036 -0.127 -0.019 0.007 -0.011 0.220 -0.194 0.288 0.004
H15 -3.134 -0.340 -1.461 -0.001 0.010 -0.006 -0.356 -0.245 -0.104 0.001
H16 -1.418 -0.426 -1.794 -0.019 -0.020 -0.011 0.361 -0.057 -0.230 0.002
H17 -2.765 1.553 0.138 0.003 -0.009 0.014 -0.385 0.060 0.251 -0.001
H18 -1.529 2.872 -2.382 -0.011 0.010 -0.001 -0.115 0.368 -0.618 -0.003
H19 0.443 2.380 1.215 0.013 0.023 -0.032 -0.175 0.066 0.653 0.011
H20 1.370 2.527 -0.211 0.013 0.012 0.032 0.092 -0.192 -0.289 0.005
H21 1.601 0.192 -1.593 -0.008 -0.029 0.010 0.004 0.393 -0.394 0.008
H22 2.370 -2.159 -1.334 -0.012 -0.051 -0.017 -0.562 1.804 1.823 0.058
H23 2.312 -3.148 0.930 -0.017 0.018 0.009 0.091 -0.457 -0.310 0.006
H24 1.545 -1.892 2.882 0.034 -0.015 0.013 -0.210 0.409 -1.060 0.014
H25 0.740 0.458 2.581 -0.004 0.007 0.004 0.161 -0.004 0.081 0.000

Sum of the work: 0.616 eV. Energy above the relaxed shape: 0.636 eV

CS(=O)(=O)c1ccc(CC#N)[nH]1

atom x y z dx dy dz Fx Fy Fz work
C1 -2.179 -1.799 -1.161 0.015 -0.013 0.037 -1.213 1.030 -0.881 0.032
S2 -2.150 -0.967 0.380 -0.028 -0.021 0.027 1.697 0.123 -0.640 0.034
O3 -3.363 -0.262 0.534 -0.009 -0.020 0.013 -1.055 0.389 0.242 -0.002
O4 -1.644 -1.892 1.339 0.009 -0.008 0.006 -0.095 -0.458 0.642 -0.003
C5 -0.868 0.193 0.174 -0.018 -0.025 0.014 0.585 1.573 -0.362 0.027
C6 -0.851 1.468 -0.409 -0.002 -0.010 -0.016 1.340 -1.177 1.112 0.004
C7 0.496 1.956 -0.295 0.015 0.003 0.016 -0.999 0.139 -0.437 0.011
C8 1.233 0.968 0.328 -0.005 -0.003 0.035 0.331 1.048 -0.206 0.006
C9 2.677 0.977 0.715 -0.005 -0.007 0.027 0.070 -0.159 -1.948 0.026
C10 3.292 -0.347 0.567 0.001 -0.004 -0.006 -0.308 0.662 0.127 0.002
N11 3.692 -1.425 0.536 -0.033 -0.014 0.034 0.262 -0.575 -0.109 0.002
N12 0.413 -0.040 0.617 -0.009 0.042 0.048 -0.664 -2.933 0.813 0.039
H13 -1.241 -2.255 -1.367 -0.006 0.003 0.023 0.691 -0.375 -0.042 0.003
H14 -2.454 -1.072 -1.957 -0.006 -0.002 0.016 0.323 -0.413 0.590 -0.004
H15 -2.985 -2.516 -1.100 -0.010 0.020 -0.003 -0.086 -0.373 0.094 0.003
H16 -1.721 1.951 -0.733 -0.014 -0.035 0.061 -0.802 0.696 -0.604 0.025
H17 0.842 2.929 -0.642 -0.006 0.020 0.003 -0.003 -0.442 0.187 0.004
H18 2.828 1.293 1.697 0.023 -0.028 -0.021 0.122 0.480 1.762 0.024
H19 3.183 1.716 0.077 -0.043 0.037 0.026 -0.030 -0.387 0.130 0.005
H20 0.666 -0.950 1.052 -0.004 -0.011 0.014 -0.164 1.152 -0.466 0.009

Sum of the work: 0.247 eV. Energy above the relaxed shape: 0.249 eV